A relaxed molecule: calculated positions (Å); atoms in the order of the SMILES, hydrogens last

30
C14H14N2
C 1.112 -0.418 3.639
C 0.449 -1.557 2.863
C 1.496 -2.550 2.359
C -0.403 -1.037 1.750
C -1.770 -1.041 1.584
C -2.063 -0.375 0.368
C -0.864 0.020 -0.190
C -0.580 0.717 -1.435
C -1.580 1.476 -2.057
C -1.333 2.145 -3.242
C -0.067 2.079 -3.830
C 0.197 2.779 -5.053
N 0.411 3.347 -6.040
C 0.941 1.329 -3.223
C 0.681 0.653 -2.041
N 0.132 -0.403 0.660
H 1.688 -0.811 4.477
H 1.799 0.139 2.999
H 0.370 0.279 4.022
H -0.227 -2.083 3.539
H 2.202 -2.063 1.685
H 2.068 -2.956 3.193
H 1.031 -3.374 1.822
H -2.476 -1.483 2.266
H -3.035 -0.231 -0.071
H -2.553 1.553 -1.594
H -2.110 2.730 -3.713
H 1.916 1.270 -3.684
H 1.465 0.049 -1.606
H 1.105 -0.184 0.551

Bonds of each atom but hydrogen, with their lengths:
C1: C2 1.529, H17 1.090, H18 1.092, H19 1.088
C2: C1 1.529, C3 1.528, C4 1.495, H20 1.091
C3: C2 1.528, H21 1.091, H22 1.090, H23 1.088
C4: C2 1.495, C5 1.377, N16 1.370
C5: C4 1.377, C6 1.417, H24 1.077
C6: C5 1.417, C7 1.380, H25 1.076
C7: C6 1.380, C8 1.455, N16 1.376
C8: C7 1.455, C9 1.401, C15 1.401
C9: C8 1.401, C10 1.383, H26 1.080
C10: C9 1.383, C11 1.397, H27 1.081
C11: C10 1.397, C12 1.434, C14 1.395
C12: C11 1.434, N13 1.159
N13: C12 1.159
C14: C11 1.395, C15 1.386, H28 1.080
C15: C8 1.401, C14 1.386, H29 1.081
N16: C4 1.370, C7 1.376, H30 1.003

Triple bond: C12#N13
Aromatic bonds: C4:C5, C4:N16, C5:C6, C6:C7, C7:N16, C8:C9, C8:C15, C9:C10, C10:C11, C11:C14, C14:C15

SMILES: CC(C)c1ccc(-c2ccc(C#N)cc2)[nH]1